Calculated forces (±0.009 eV/Å), one bond to hydrogen stretched or pressed. Atoms in the order of the SMILES, hydrogens last

molecule,bond,relaxed length (Å),length (Å),"force on H, away from its neighbour (eV/Å)",energy above the relaxed shape (eV)
FCC(=S)Cc1ccncc1,C2–H13,1.092,0.961,6.308,0.362
CP(C)/C=C/C=C/C=C\c1cccs1,C3–H19,1.091,1.200,-2.599,0.158